# Bond dissociation enthalpy by substituent, computed (gas phase, 298.15 K, ±2 kJ/mol)

| substituent | molecule | product | bond dissociation enthalpy (kJ/mol) |
| --- | --- | --- | --- |
| phenyl | CCCOC(=O)C(O)c1ccccc1 | CCCOC(=O)[C](O)c1ccccc1 + [H] | 320.8 |
| methylthio | CCCOC(=O)C(O)SC | CCCOC(=O)[C](O)SC + [H] | 341.6 |
| mercapto | CCCOC(=O)C(O)S | CCCOC(=O)[C](O)S + [H] | 346.7 |
| carboxy | CCCOC(=O)C(O)C(=O)O | CCCOC(=O)[C](O)C(=O)O + [H] | 352.4 |
| H | CCCOC(=O)CO | CCCOC(=O)[CH]O + [H] | 355.0 |
| tert-butyl | CCCOC(=O)C(O)C(C)(C)C | CCCOC(=O)[C](O)C(C)(C)C + [H] | 360.1 |
| hydroxymethyl | CCCOC(=O)C(O)CO | CCCOC(=O)[C](O)CO + [H] | 364.1 |
| trifluoromethyl | CCCOC(=O)C(O)C(F)(F)F | CCCOC(=O)[C](O)C(F)(F)F + [H] | 369.3 |
| nitro | CCCOC(=O)C(O)[N+](=O)[O-] | CCCOC(=O)[C](O)[N+](=O)[O-] + [H] | 376.5 |
| chloro | CCCOC(=O)C(O)Cl | CCCOC(=O)[C](O)Cl + [H] | 376.7 |
| methylsulfonyl | CCCOC(=O)C(O)S(C)(=O)=O | CCCOC(=O)[C](O)S(C)(=O)=O + [H] | 379.6 |
| fluoro | CCCOC(=O)C(O)F | CCCOC(=O)[C](O)F + [H] | 384.0 |